Distorted molecules: computed forces (nN, ±0.014) and positions (pm); atoms in the order of the SMILES, hydrogens last

**C#CC/C=N\C(=O)CC(=O)O**

Energy above the relaxed shape: 26 zJ

atom Fx Fy Fz x y z
C1 -0.088 0.035 -0.065 -70.8 -112.3 -163.0
C2 0.096 -0.036 0.074 21.2 -149.0 -94.6
C3 -0.046 -0.044 -0.031 129.8 -193.9 -8.2
C4 -0.019 0.077 0.028 126.4 -133.5 130.5
N5 -0.018 -0.153 0.065 88.3 -17.0 162.0
C6 0.223 0.117 -0.118 49.4 80.1 70.8
O7 -0.104 -0.071 0.072 131.4 141.4 5.0
C8 -0.045 0.002 -0.043 -96.9 116.3 75.2
C9 -0.291 -0.124 0.097 -154.7 168.6 -55.6
O10 0.103 0.037 -0.004 -269.9 150.8 -84.3
O11 -6.731 0.555 -2.539 -72.1 237.9 -133.9
H12 0.012 -0.010 0.001 -152.2 -77.9 -222.3
H13 0.012 0.009 -0.008 226.3 -168.9 -53.0
H14 0.001 0.030 0.002 126.8 -302.5 1.3
H15 0.004 0.003 0.006 162.6 -196.9 211.0
H16 -0.007 -0.005 0.006 -107.5 195.8 149.5
H17 -0.006 0.037 -0.011 -157.0 32.1 108.1
H18 6.899 -0.456 2.470 11.4 229.8 -101.4

Bond to hydrogen, length, relaxed length, force on H away from its neighbour:
C1–H12 106.4 106.4 -0.013
C3–H13 109.3 109.3 0.016
C3–H14 109.1 109.1 -0.030
C4–H15 108.7 108.7 0.004
C8–H16 109.3 109.3 0.001
C8–H17 108.6 108.6 -0.029
O11–H18 90.0 97.8 7.336

**O=C([SiH3])/C=C\[C@H](O)CC(=O)O**

Energy above the relaxed shape: 86 zJ

atom Fx Fy Fz x y z
O1 -0.051 0.044 -0.045 -93.5 141.0 -30.6
C2 -0.028 -0.016 0.017 -182.8 71.4 16.7
Si3 0.005 -0.010 0.021 -359.3 146.9 18.8
C4 -0.046 0.037 0.000 -158.1 -65.4 66.4
C5 0.034 -0.023 -0.026 -49.2 -138.4 37.6
C6 -0.187 0.254 0.062 68.7 -96.7 -44.6
O7 0.038 0.038 0.103 127.8 -216.7 -91.6
C8 -2.420 4.497 1.978 167.1 -16.1 40.0
C9 -0.173 0.397 0.289 287.7 24.1 -39.7
O10 -0.022 -0.094 -0.128 316.0 -16.8 -149.7
O11 0.052 -0.012 -0.007 364.6 112.3 26.0
H12 0.005 0.004 -0.001 -349.4 281.9 76.6
H13 -0.009 0.001 -0.002 -451.9 63.8 98.1
H14 0.000 -0.002 -0.009 -405.7 154.1 -120.8
H15 0.011 0.001 -0.008 -237.1 -110.5 125.2
H16 0.004 -0.007 0.010 -42.8 -240.0 74.8
H17 -0.003 -0.010 0.004 36.0 -34.1 -127.9
H18 0.030 0.013 -0.042 201.3 -189.6 -147.6
H19 2.841 -5.319 -2.338 110.1 91.7 86.7
H20 -0.105 0.222 0.124 201.3 -75.9 124.7
H21 0.020 -0.015 -0.002 440.0 131.1 -31.4

Bond to hydrogen, length, relaxed length, force on H away from its neighbour:
Si3–H12 147.2 147.2 0.004
Si3–H13 147.5 147.5 0.004
Si3–H14 147.3 147.3 0.008
C4–H15 108.3 108.3 -0.013
C5–H16 108.4 108.4 0.010
C6–H17 109.2 109.2 -0.008
O7–H18 96.3 96.3 0.051
C8–H19 130.6 108.8 -6.467
C8–H20 109.2 109.2 -0.058
O11–H21 96.6 96.6 0.014